**Deprotonation enthalpies (calculated, isolated molecules, 298.15 K, from a machine-learned potential, ±0.5 kcal/mol)**

**CC(C)(C)CC(=O)NCc1ccccc1**

ion formed	atom	deprotonation enthalpy (kcal/mol)
CC(C)(C)CC(=O)[N-]Cc1ccccc1	N	354.0
CC(C)(C)[CH-]C(=O)NCc1ccccc1	C	369.9

**c1ccc(-c2cc3cccc(C4CC4)c3[nH]2)cc1**

ion formed	atom	deprotonation enthalpy (kcal/mol)
c1ccc(-c2cc3cccc(C4CC4)c3[n-]2)cc1	N	341.8

**CSCOC(=O)COC(C)=O**

ion formed	atom	deprotonation enthalpy (kcal/mol)
CSCOC(=O)[CH-]OC(C)=O	C	360.9
[CH2-]C(=O)OCC(=O)OCSC	C	365.2

**OCC1COC(Cl)C1**

ion formed	atom	deprotonation enthalpy (kcal/mol)
[O-]CC1COC(Cl)C1	O	363.4

**CC(=O)NC=NC(=O)CNC(C)=O**

ion formed	atom	deprotonation enthalpy (kcal/mol)
CC(=O)[N-]C=NC(=O)CNC(C)=O	N	330.8
CC(=O)[N-]CC(=O)N=CNC(C)=O	N	339.9
[CH2-]C(=O)NC=NC(=O)CNC(C)=O	C	345.7
[CH2-]C(=O)NCC(=O)N=CNC(C)=O	C	354.5

**OCn1cnnn1**

ion formed	atom	deprotonation enthalpy (kcal/mol)
[O-]Cn1cnnn1	O	342.6

**CCc1cccc(OCS)c1**

ion formed	atom	deprotonation enthalpy (kcal/mol)
CCc1cccc(OC[S-])c1	S	342.2